Conformers (calculated, gas phase, atoms numbered as in the SMILES, hydrogens last, ±0.4 kJ/mol):

C=C[C@H](N/C=C/C#CC)N(C)C

conformer,shape,relative energy (kJ/mol)
1,C1-C2-C3-N4 -15°; C2-C3-N4-C5 152°; C3-N4-C5-C6 159°; C2-C3-N10-C11 67°,0.00
2,C1-C2-C3-N4 -13°; C2-C3-N4-C5 93°; C3-N4-C5-C6 -153°; C2-C3-N10-C11 68°,1.39
3,C1-C2-C3-N4 -131°; C2-C3-N4-C5 159°; C3-N4-C5-C6 19°; C2-C3-N10-C11 57°,1.79
4,C1-C2-C3-N4 -144°; C2-C3-N4-C5 73°; C3-N4-C5-C6 -14°; C2-C3-N10-C11 49°,2.17
5,C1-C2-C3-N4 -112°; C2-C3-N4-C5 -64°; C3-N4-C5-C6 150°; C2-C3-N10-C11 -176°,4.82

C[Si](C)(C)/C=C/[C@H]1C[C@H]1C=O

conformer,shape,relative energy (kJ/mol)
1,C1-Si2-C5-C6 -121°; C5-C6-C7-C8 24°; C8-C9-C10-O11 -146°,0.00
2,C1-Si2-C5-C6 -119°; C5-C6-C7-C8 -112°; C8-C9-C10-O11 -151°,4.79

C[Si](C)(C)/C=C/[C@H]1C[C@@H]1C=O

conformer,shape,relative energy (kJ/mol)
1,C1-Si2-C5-C6 -122°; C5-C6-C7-C8 -31°; C8-C9-C10-O11 -29°,0.00
2,C1-Si2-C5-C6 -120°; C5-C6-C7-C8 18°; C8-C9-C10-O11 149°,0.64
3,C1-Si2-C5-C6 -119°; C5-C6-C7-C8 -84°; C8-C9-C10-O11 -30°,1.06
4,C1-Si2-C5-C6 -120°; C5-C6-C7-C8 -89°; C8-C9-C10-O11 146°,2.39

C[Si](C)(C)/C=C\[C@H]1C[C@H]1C=O

conformer,shape,relative energy (kJ/mol)
1,C1-Si2-C5-C6 -98°; C5-C6-C7-C8 152°; C8-C9-C10-O11 16°,0.00
2,C1-Si2-C5-C6 -136°; C5-C6-C7-C8 151°; C8-C9-C10-O11 16°,0.28
3,C1-Si2-C5-C6 -24°; C5-C6-C7-C8 -156°; C8-C9-C10-O11 -155°,3.45
4,C1-Si2-C5-C6 33°; C5-C6-C7-C8 53°; C8-C9-C10-O11 -148°,6.91

C[Si](C)(C)/C=C\[C@H]1C[C@@H]1C=O

conformer,shape,relative energy (kJ/mol)
1,C1-Si2-C5-C6 57°; C5-C6-C7-C8 155°; C8-C9-C10-O11 -29°,0.00
2,C1-Si2-C5-C6 -62°; C5-C6-C7-C8 151°; C8-C9-C10-O11 150°,2.77
3,C1-Si2-C5-C6 33°; C5-C6-C7-C8 55°; C8-C9-C10-O11 -32°,11.57
4,C1-Si2-C5-C6 155°; C5-C6-C7-C8 70°; C8-C9-C10-O11 -32°,11.67

c1ccc(CSC2CCCCCC2)cc1

conformer,shape,relative energy (kJ/mol)
1,C3-C4-C5-S6 -62°; C4-C5-S6-C7 -56°; C5-S6-C7-C8 172°,0.00
2,C3-C4-C5-S6 63°; C4-C5-S6-C7 55°; C5-S6-C7-C8 65°,0.15
3,C3-C4-C5-S6 -63°; C4-C5-S6-C7 -67°; C5-S6-C7-C8 85°,2.24
4,C3-C4-C5-S6 94°; C4-C5-S6-C7 -179°; C5-S6-C7-C8 74°,5.56
5,C3-C4-C5-S6 -62°; C4-C5-S6-C7 -66°; C5-S6-C7-C8 -49°,5.59